## Bonds broken and formed (calculated, gas phase, 298.15 K, bond dissociation enthalpies in kJ/mol, machine-learned potential, ±2 kJ/mol)

CCC1CC(=O)N(Br)C1 + Cl (hydrogen chloride) → CCC1CC(=O)N(Cl)C1 + Br (hydrogen bromide); broken N-Br in CCC1CC(=O)N(Br)C1 229, Cl-H in Cl (hydrogen chloride) 431; formed N-Cl in CCC1CC(=O)N(Cl)C1 268, Br-H in Br (hydrogen bromide) 365; ΔH 660 - 633 = 27 kJ/mol

C=CCCC(C=O)c1ccc(N)cc1 + OO (hydrogen peroxide) → O=CO (formic acid) + C=CCCC(O)c1ccc(N)cc1; broken C-C in C=CCCC(C=O)c1ccc(N)cc1 302, O-O in OO (hydrogen peroxide) 210; formed C-O in O=CO (formic acid) 457, C-O in C=CCCC(O)c1ccc(N)cc1 353; ΔH 512 - 810 = -298 kJ/mol

C=CC(Cl)N=C=O + CCl (chloromethane) → C=CC (propene) + O=C=NC(Cl)Cl; broken C-C in C=CC(Cl)N=C=O 390, C-Cl in CCl (chloromethane) 350; formed C-C in C=CC (propene) 423, C-Cl in O=C=NC(Cl)Cl 302; ΔH 740 - 725 = 15 kJ/mol

C=CC=C(B(O)O)C1CC1 + O (water) → C=CO (vinyl alcohol) + C=C(B(O)O)C1CC1; broken C-C in C=CC=C(B(O)O)C1CC1 479, O-H in O (water) 496; formed C-O in C=CO (vinyl alcohol) 459, C-H in C=C(B(O)O)C1CC1 460; ΔH 975 - 919 = 56 kJ/mol